Computed isomers of C9H16BrNS (isolated molecules, 298.15 K, ±0.2 kcal/mol)

isomer: relative enthalpy (kcal/mol)
CS[C@@H]1CN[C@@]2(Br)CC[C@H](C)[C@@H]12: 0.0
CS[C@@H]1CN[C@]2(Br)CC[C@@H](C)[C@@H]12: 11.2
CS[C@@H]1CN[C@@]2(Br)CC[C@@H](C)[C@H]12: 11.7
CS[C@@H]1CN[C@@]2(Br)CC[C@H](C)[C@H]12: 16.1